**Bond lengths and angles (calculated, gas phase, atoms numbered as in the SMILES, hydrogens last)**

C#C[C@@H]1C[C@H]([N+](=O)[O-])C(=O)O1

bond: length (Å)
C1#C2: 1.203
C2-C3: 1.454
C3-C4: 1.534
C4-C5: 1.511
C5-N6: 1.493
N6=O7: 1.219
N6-O8: 1.218
C5-C9: 1.531
C9=O10: 1.189
C9-O11: 1.351
O11-C3: 1.445

angle: value (degrees)
C1-C2-C3: 178.1
C2-C3-C4: 113.9
C2-C3-O11: 109.8
C4-C3-O11: 105.1
C3-C4-C5: 101.0
C4-C5-N6: 114.3
C4-C5-C9: 103.2
N6-C5-C9: 109.3
C5-N6-O7: 117.0
C5-N6-O8: 116.8
O7-N6-O8: 126.2
C5-C9-O10: 127.4
C5-C9-O11: 108.4
O10-C9-O11: 124.1

C#C[C@@H]1C[C@H](c2ccccc2)OC1=O

bond: length (Å)
C1#C2: 1.204
C2-C3: 1.453
C3-C4: 1.526
C4-C5: 1.528
C5-C6: 1.498
C6:C7: 1.392
C7:C8: 1.391
C8:C9: 1.390
C9:C10: 1.391
C10:C11: 1.389
C5-O12: 1.442
O12-C13: 1.356
C13=O14: 1.191
C13-C3: 1.532
C11:C6: 1.393

angle: value (degrees)
C1-C2-C3: 178.5
C2-C3-C4: 115.7
C2-C3-C13: 113.5
C4-C3-C13: 101.9
C3-C4-C5: 101.8
C4-C5-C6: 114.2
C4-C5-O12: 104.3
C6-C5-O12: 110.3
C5-C6-C7: 119.5
C5-C6-C11: 120.9
C7-C6-C11: 119.6
C6-C7-C8: 120.4
C7-C8-C9: 119.9
C8-C9-C10: 119.8

C#C[C@@H]1CCC(=O)O1

bond: length (Å)
C1#C2: 1.204
C2-C3: 1.464
C3-C4: 1.534
C4-C5: 1.520
C5-C6: 1.514
C6=O7: 1.193
C6-O8: 1.365
O8-C3: 1.439

angle: value (degrees)
C1-C2-C3: 178.3
C2-C3-C4: 112.4
C2-C3-O8: 110.1
C4-C3-O8: 104.8
C3-C4-C5: 101.4
C4-C5-C6: 103.2
C5-C6-O7: 128.8
C5-C6-O8: 109.2
O7-C6-O8: 122.0
C6-O8-C3: 110.3

C=C[C@@H]1C[C@@H](Br)C(=O)O1

bond: length (Å)
C1=C2: 1.330
C2-C3: 1.487
C3-C4: 1.529
C4-C5: 1.511
C5-Br6: 1.949
C5-C7: 1.521
C7=O8: 1.193
C7-O9: 1.354
O9-C3: 1.448

angle: value (degrees)
C1-C2-C3: 123.0
C2-C3-C4: 114.5
C2-C3-O9: 109.0
C4-C3-O9: 104.0
C3-C4-C5: 102.1
C4-C5-Br6: 111.5
C4-C5-C7: 102.8
Br6-C5-C7: 107.2
C5-C7-O8: 127.8
C5-C7-O9: 108.7
O8-C7-O9: 123.5
C7-O9-C3: 111.1

C=C[C@@H]1C[C@H](Br)C(=O)O1

bond: length (Å)
C1=C2: 1.330
C2-C3: 1.487
C3-C4: 1.530
C4-C5: 1.513
C5-Br6: 1.922
C5-C7: 1.525
C7=O8: 1.191
C7-O9: 1.356
O9-C3: 1.449

angle: value (degrees)
C1-C2-C3: 123.2
C2-C3-C4: 114.2
C2-C3-O9: 109.1
C4-C3-O9: 104.3
C3-C4-C5: 101.5
C4-C5-Br6: 114.8
C4-C5-C7: 103.2
Br6-C5-C7: 112.2
C5-C7-O8: 128.6
C5-C7-O9: 108.2
O8-C7-O9: 123.2
C7-O9-C3: 111.2

C=C[C@@H]1C[C@@H](C(=O)O)C(=O)O1

bond: length (Å)
C1=C2: 1.330
C2-C3: 1.498
C3-C4: 1.533
C4-C5: 1.519
C5-C6: 1.522
C6=O7: 1.199
C6-O8: 1.333
C5-C9: 1.515
C9=O10: 1.205
C9-O11: 1.337
O11-C3: 1.447

angle: value (degrees)
C1-C2-C3: 125.0
C2-C3-C4: 112.7
C2-C3-O11: 110.4
C4-C3-O11: 104.8
C3-C4-C5: 101.6
C4-C5-C6: 115.2
C4-C5-C9: 103.0
C6-C5-C9: 114.5
C5-C6-O7: 121.5
C5-C6-O8: 115.8
O7-C6-O8: 122.6
C5-C9-O10: 126.8
C5-C9-O11: 110.2
O10-C9-O11: 123.0